Enthalpies of isomers (computed, gas phase, 298.15 K)

C16H11F2NO (±0.3 kcal/mol)

| isomer | ΔH relative to the lowest isomer listed (kcal/mol) |
| --- | --- |
| FC(F)c1ccccc1/C=N\OC#Cc1ccccc1 | 2.9 |
| FC(F)c1ccccc1/C=N/OC#Cc1ccccc1 | 0.0 |

C7H13NO2 (±0.5 kcal/mol)

| isomer | ΔH relative to the lowest isomer listed (kcal/mol) |
| --- | --- |
| NC[C@H]1CC[C@@H](C(=O)O)C1 | 0.0 |
| C=C[C@H](CCO)OC(C)=N | 31.9 |
| NC(=O)C1(CCO)CCC1 | 19.1 |
| CC[C@H]1NC(=O)[C@@H]1CCO | 18.1 |
| C=CC[C@](N)(O)CC(C)=O | 20.2 |

C12H14N4O5S2 (±0.3 kcal/mol)

| isomer | ΔH relative to the lowest isomer listed (kcal/mol) |
| --- | --- |
| C#Cn1ccc([N+](=O)[O-])c1/C(=N\O)NS(=O)(=O)[C@H]1CCCSC1 | 3.1 |
| C#Cn1ccc([N+](=O)[O-])c1/C(=N/O)NS(=O)(=O)[C@H]1CCCSC1 | 0.0 |

C4H8O2 (±0.3 kcal/mol)

| isomer | ΔH relative to the lowest isomer listed (kcal/mol) |
| --- | --- |
| COC[C@H]1CO1 | 60.5 |
| CO/C=C(/C)O | 39.1 |
| C=C(O)COC | 42.0 |
| C[C@H]1COCO1 | 32.5 |
| C=COCOC | 49.5 |
| O[C@H]1CC[C@@H]1O | 38.1 |
| C=C(C)COO | 92.0 |
| CCCC(=O)O | 0.0 |
| COC1COC1 | 59.7 |
| CO/C=C/OC | 57.9 |
| C/C=C/OOC | 99.0 |
| CC1OCCO1 | 30.4 |

C4H8N2O3 (±0.4 kcal/mol)

| isomer | ΔH relative to the lowest isomer listed (kcal/mol) |
| --- | --- |
| O=[N+]([O-])N1CCOCC1 | 108.4 |
| O=[N+]([O-])[C@H]1CNCCO1 | 98.1 |
| CNC(=O)OCC(N)=O | 0.0 |
| NC(=O)COCC(N)=O | 9.5 |

C11H7N3 (±0.6 kcal/mol)

| isomer | ΔH relative to the lowest isomer listed (kcal/mol) |
| --- | --- |
| N#Cc1ccc(-c2ccncn2)cc1 | 13.4 |
| c1cc2c(ccc3nnccc32)cn1 | 24.7 |
| c1cc2ccc3nccnc3c2cn1 | 4.3 |
| c1ccc2cc3nnncc3cc2c1 | 43.6 |
| c1ccc2c(c1)ccc1nnncc12 | 38.0 |
| c1cnc2c(c1)ccc1ccnnc12 | 27.4 |
| c1cnc2c(c1)ncc1cnccc12 | 2.1 |
| c1cnc2ccc3nccnc3c2c1 | 2.3 |
| c1ccc2c(c1)ncc1cncnc12 | 0.0 |
| c1cc2cc3nccnc3cc2cn1 | 11.1 |
| c1ccc2c(c1)ccc1nncnc12 | 21.1 |
| c1ccc2c(c1)ncc1nnccc12 | 24.2 |

C5H4O5 (±0.5 kcal/mol)

| isomer | ΔH relative to the lowest isomer listed (kcal/mol) |
| --- | --- |
| O=C(O)C(=O)C(=O)[C@H]1CO1 | 64.0 |
| O=C=C(CC(=O)O)C(=O)O | 15.7 |
| O=CC(=O)CC(=O)C(=O)O | 35.2 |
| O=C1C[C@H](C(=O)O)C(=O)O1 | 0.0 |
| CC(=O)OC(=O)C(=O)C=O | 39.2 |
| COC(=O)C(=O)C(=O)C=O | 58.1 |

C7H10O2 (±0.19 kcal/mol)

| isomer | ΔH relative to the lowest isomer listed (kcal/mol) |
| --- | --- |
| C=CCC(=O)/C=C/OC | 0.0 |
| C=CCC(=O)/C=C\OC | 3.2 |